Conformers, computed (gas phase, atoms numbered as in the SMILES, hydrogens last, machine-learned potential, ±0.004 eV)

**CSc1nc([N+](=O)[O-])co1**

{"conformer": "1", "shape": "C1-S2-C3-N4 0°; N4-C5-N6-O7 0°", "delta_e_ev": 0.000}
{"conformer": "2", "shape": "C1-S2-C3-N4 -180°; N4-C5-N6-O7 0°", "delta_e_ev": 0.096}

**C=CN1CC[C@@H](C2CC2)C1**

{"conformer": "1", "shape": "C1-C2-N3-C4 12°; C5-C6-C7-C8 -88°", "delta_e_ev": 0.000}
{"conformer": "2", "shape": "C1-C2-N3-C4 161°; C5-C6-C7-C8 -86°", "delta_e_ev": 0.001}
{"conformer": "3", "shape": "C1-C2-N3-C4 158°; C5-C6-C7-C8 149°", "delta_e_ev": 0.042}
{"conformer": "4", "shape": "C1-C2-N3-C4 158°; C5-C6-C7-C8 46°", "delta_e_ev": 0.048}
{"conformer": "5", "shape": "C1-C2-N3-C4 -11°; C5-C6-C7-C8 -28°", "delta_e_ev": 0.051}